Heats of reaction (computed, isolated molecules, 298.15 K, ±0.5 to 1.1 kcal/mol):

reaction                                                                                                                  type                                                reaction enthalpy (kcal/mol)  Gibbs energy of reaction (kcal/mol)
CC(=O)Nc1cccc(NC(=O)COC(C)=O)c1 + nitric acid, O[N+](=O)[O-] -> CC(=O)Nc1cccc(NC(=O)COC(C)=O)c1[N+](=O)[O-] + water, O    nitration of the aromatic ring with nitric acid     -27.2                         -25.0
CC(=O)Nc1cccc(NC(=O)COC(C)=O)c1 + methane, C -> CC(=O)Nc1cccc(NC(C)=O)c1 + methyl acetate, COC(C)=O                       exchange of groups with methane                     3.6                           0.1
CC(=O)Nc1cccc(NC(=O)COC(C)=O)c1 + water, O -> acetic acid, CC(=O)O + CC(=O)OCC(=O)Nc1cccc(N)c1                            hydrolysis of the C(=O)-N bond                      1.6                           -0.1
CC(=O)Nc1cccc(NC(=O)COC(C)=O)c1 + nitric acid, O[N+](=O)[O-] -> CC(=O)Nc1cc(NC(=O)COC(C)=O)cc([N+](=O)[O-])c1 + water, O  nitration of the aromatic ring with nitric acid     -29.6                         -27.5
CC(=O)Nc1cccc(NC(=O)COC(C)=O)c1 + water, O -> CC(=O)Nc1cccc(N)c1 + CC(=O)OCC(=O)O                                         hydrolysis of the C(=O)-N bond                      3.9                           1.8
CC(=O)Nc1cccc(NC(=O)COC(C)=O)c1 + chlorine, ClCl -> CC(=O)Nc1cc(NC(=O)COC(C)=O)ccc1Cl + hydrogen chloride, Cl             chlorination of the aromatic ring                   -29.6                         -28.3
CC(=O)Nc1cccc(NC(=O)COC(C)=O)c1 + chlorine, ClCl -> CC(=O)Nc1cccc(NC(=O)COC(=O)CCl)c1 + hydrogen chloride, Cl             chlorination of a saturated carbon                  -22.0                         -20.9
CC(=O)Nc1cccc(NC(=O)COC(C)=O)c1 + chlorine, ClCl -> CC(=O)OCC(=O)Nc1cccc(NC(=O)CCl)c1 + hydrogen chloride, Cl             chlorination of a saturated carbon                  -27.0                         -25.7
CC(=O)c1c[nH]c(S(C)(=O)=O)n1 + water, O -> CC(O)(O)c1c[nH]c(S(C)(=O)=O)n1                                                 hydration of the carbonyl group                     -2.1                          10.0
CC(=O)c1c[nH]c(S(C)(=O)=O)n1 + hydrogen cyanide, C#N -> CC(O)(C#N)c1c[nH]c(S(C)(=O)=O)n1                                  addition of hydrogen cyanide to the carbonyl group  -7.3                          4.5
CC(=O)c1c[nH]c(S(C)(=O)=O)n1 + methylamine, CN -> CN=C(C)c1c[nH]c(S(C)(=O)=O)n1 + water, O                                imine formation with methylamine                    -1.1                          0.0
CC(=O)c1c[nH]c(S(C)(=O)=O)n1 + methanol, CO -> COC(C)(O)c1c[nH]c(S(C)(=O)=O)n1                                            addition of methanol to the carbonyl group          -6.5                          7.2
CC(=O)c1c[nH]c(S(C)(=O)=O)n1 + methane, C -> acetaldehyde, CC=O + Cc1c[nH]c(S(C)(=O)=O)n1                                 exchange of groups with methane                     10.1                          7.8
CC(=O)c1c[nH]c(S(C)(=O)=O)n1 + chlorine, ClCl -> CS(=O)(=O)c1nc(C(=O)CCl)c[nH]1 + hydrogen chloride, Cl                   chlorination of a saturated carbon                  -23.9                         -22.9
CC(=O)c1c[nH]c(S(C)(=O)=O)n1 + hydroxylamine, NO -> CC(=NO)c1c[nH]c(S(C)(=O)=O)n1 + water, O                              oxime formation                                     -11.2                         -8.9
CC(=O)c1c[nH]c(S(C)(=O)=O)n1 + chlorine, ClCl -> CC(=O)c1c[nH]c(S(=O)(=O)CCl)n1 + hydrogen chloride, Cl                   chlorination of a saturated carbon                  -22.8                         -22.0
C#CC1CC(O)CO1 -> C#CC1CC(=O)CO1 + hydrogen, [H][H]                                                                        loss of hydrogen from the alcohol                   15.3                          6.4
C#CC1CC(O)CO1 + hydrogen, [H][H] -> C=CC1CC(O)CO1                                                                         hydrogenation of the C#C bond to C=C                -42.9                         -33.9
C#CC1CC(O)CO1 + methane, C -> acetylene, C#C + CC1CC(O)CO1                                                                exchange of groups with methane                     3.2                           3.2
C#CC1CC(O)CO1 + chlorine, ClCl -> C#CC1CC(O)(Cl)CO1 + hydrogen chloride, Cl                                               chlorination of a saturated carbon                  -31.7                         -31.3
C#CC1CC(O)CO1 + chlorine, ClCl -> C#CC1(Cl)CC(O)CO1 + hydrogen chloride, Cl                                               chlorination of a saturated carbon                  -31.8                         -31.0
C#CC1CC(O)CO1 -> C#CC1CC=CO1 + water, O                                                                                   loss of water                                       8.0                           -3.6
C#CC1CC(O)CO1 -> C#CC1C=CCO1 + water, O                                                                                   loss of water                                       11.4                          -0.4